# Isomers of C10H14O2S (calculated, gas phase, 298.15 K, machine-learned potential, ±0.6 kcal/mol)

isomer: enthalpy above the lowest of these (kcal/mol)
C#CC[C@@H]1CCC=C[C@H]1S(C)(=O)=O: 33.6
CC(=O)C/C=C/C=C/C=C/[S@@](C)=O: 32.1
CC#C[C@@H]1CCC=C[C@H]1S(C)(=O)=O: 31.1
COCSCc1ccc(OC)cc1: 6.0
COC(S)(Cc1ccccc1)OC: 0.5
C=C(C)C[C@@H](O)[C@H](O)c1cccs1: 0.0